# Calculated conformers (gas phase, atoms numbered as in the SMILES, hydrogens last, ±0.1 kcal/mol)

## CNC[Si](C)(C)c1nc[nH]c1OC

conformer: shape | relative energy (kcal/mol)
- 1: C1-N2-C3-Si4 180°; N2-C3-Si4-C5 177°; C3-Si4-C7-N8 -170°; N10-C11-O12-C13 -96° | 0.00
- 2: C1-N2-C3-Si4 -179°; N2-C3-Si4-C5 -61°; C3-Si4-C7-N8 -13°; N10-C11-O12-C13 -3°; hydrogen bond N2-H···N8 2.26 Å | 0.74
- 3: C1-N2-C3-Si4 -177°; N2-C3-Si4-C5 -59°; C3-Si4-C7-N8 -135°; N10-C11-O12-C13 -127° | 1.52
- 4: C1-N2-C3-Si4 -177°; N2-C3-Si4-C5 -59°; C3-Si4-C7-N8 -171°; N10-C11-O12-C13 -2° | 1.84
- 5: C1-N2-C3-Si4 71°; N2-C3-Si4-C5 162°; C3-Si4-C7-N8 -39°; N10-C11-O12-C13 -101° | 2.08

## NCS(=O)(=O)NCC=O

- 1: H10-N1-C2-S3 -69°; N1-C2-S3-O4 44°; C2-S3-N6-C7 63°; S3-N6-C7-C8 -94°; N6-C7-C8-O9 -11° | 0.00
- 2: H10-N1-C2-S3 59°; N1-C2-S3-O4 -63°; C2-S3-N6-C7 103°; S3-N6-C7-C8 141°; N6-C7-C8-O9 -2° | 0.12
- 3: H10-N1-C2-S3 -63°; N1-C2-S3-O4 -51°; C2-S3-N6-C7 -111°; S3-N6-C7-C8 111°; N6-C7-C8-O9 -6°; hydrogen bond N1-H···O9 2.18 Å | 0.21
- 4: H10-N1-C2-S3 60°; N1-C2-S3-O4 64°; C2-S3-N6-C7 71°; S3-N6-C7-C8 -97°; N6-C7-C8-O9 0° | 0.53

## CN(C[S@](C)=O)C(=O)CCF

- 1: C1-N2-C3-S4 74°; N2-C3-S4-C5 52°; C1-N2-C7-O8 -175°; N2-C7-C9-C10 -109°; C7-C9-C10-F11 65° | 0.00
- 2: C1-N2-C3-S4 82°; N2-C3-S4-C5 58°; C1-N2-C7-O8 -180°; N2-C7-C9-C10 161°; C7-C9-C10-F11 -74° | 0.59
- 3: C1-N2-C3-S4 -79°; N2-C3-S4-C5 -179°; C1-N2-C7-O8 172°; N2-C7-C9-C10 179°; C7-C9-C10-F11 -179° | 1.35
- 4: C1-N2-C3-S4 -80°; N2-C3-S4-C5 178°; C1-N2-C7-O8 179°; N2-C7-C9-C10 -103°; C7-C9-C10-F11 68° | 1.79
- 5: C1-N2-C3-S4 -83°; N2-C3-S4-C5 -81°; C1-N2-C7-O8 -177°; N2-C7-C9-C10 -176°; C7-C9-C10-F11 180° | 2.16